Bond dissociation enthalpies of COCC=CN(C)CCc1ccccc1 (calculated, gas phase, 298.15 K, ±0.03 eV)

bond: radicals formed | bond dissociation enthalpy (eV)
C-O: methyl radical ([CH3]) + CN(C=CC[O])CCc1ccccc1 | 3.587
C-O: methoxy radical (C[O]) + [CH2]C=CN(C)CCc1ccccc1 | 3.007
C-C: [CH2]OC + [CH]=CN(C)CCc1ccccc1 | 4.348
C-N: [CH]=CCOC + C[N]CCc1ccccc1 | 4.197
C-N: COCC=C[N]CCc1ccccc1 + methyl radical ([CH3]) | 2.968
C-N: C[N]C=CCOC + [CH2]Cc1ccccc1 | 3.044
C-C: [CH2]N(C)C=CCOC + benzyl radical ([CH2]c1ccccc1) | 2.988
C-C: [CH2]CN(C)C=CCOC + phenyl radical ([c]1ccccc1) | 4.498
C-H: [CH2]OCC=CN(C)CCc1ccccc1 + hydrogen atom ([H]) | 4.167
C-H: CO[CH]C=CN(C)CCc1ccccc1 + hydrogen atom ([H]) | 3.538
C-H: COC[C]=CN(C)CCc1ccccc1 + hydrogen atom ([H]) | 4.825
C-H: COCC=[C]N(C)CCc1ccccc1 + hydrogen atom ([H]) | 4.592
C-H: [CH2]N(C=CCOC)CCc1ccccc1 + hydrogen atom ([H]) | 3.951
C-H: COCC=CN(C)[CH]Cc1ccccc1 + hydrogen atom ([H]) | 3.898
C-H: COCC=CN(C)C[CH]c1ccccc1 + hydrogen atom ([H]) | 3.874
C-H: COCC=CN(C)CCc1[c]cccc1 + hydrogen atom ([H]) | 4.875
C-H: COCC=CN(C)CCc1c[c]ccc1 + hydrogen atom ([H]) | 4.884
C-H: COCC=CN(C)CCc1cc[c]cc1 + hydrogen atom ([H]) | 4.894